Calculated geometry (isolated molecules, Å, at the energy minimum):

24
C7H11N3O3
N 0.8216 0.3207 1.2530
H -2.4244 0.3500 -1.7107
H 1.4334 -0.1501 1.9003
H -1.0978 -0.8511 -3.1822
C -1.2343 -1.9288 -0.6630
H -0.0821 -3.6541 -0.2665
O 0.2361 2.3171 0.3821
H -1.0505 1.4118 -1.3590
C -1.3422 0.3871 -1.5702
H -1.6134 -0.1883 0.4954
N -0.5950 -0.0989 -2.7300
N -0.1262 -2.6482 -0.2370
C 1.3220 2.3371 2.5137
H -0.4825 0.6348 -3.4137
H 1.6628 1.6241 3.2605
C 0.4933 -0.4162 0.0556
C 0.8718 -1.8698 0.2992
H 2.1559 2.9653 2.2078
H 1.0742 -0.0625 -0.8020
H 0.5620 2.9815 2.9477
C -0.9837 -0.4603 -0.3543
C 0.7492 1.6789 1.2850
O -2.2019 -2.4131 -1.1909
O 1.8519 -2.2671 0.8794
SMILES: CC(=O)N[C@H]1C(=O)NC(=O)[C@@H]1CN